# Bond dissociation enthalpies of ON=Cc1cnsn1, computed (isolated molecules, 298.15 K, ±0.5 kcal/mol)

bond  radicals formed                         bond dissociation enthalpy (kcal/mol)
N-O   hydroxyl radical ([OH]) + [N]=Cc1cnsn1  63.9
C-C   [CH]=NO + [c]1cnsn1                     113.0
O-H   [O]N=Cc1cnsn1 + hydrogen atom ([H])     83.9
C-H   ON=[C]c1cnsn1 + hydrogen atom ([H])     107.4
C-H   ON=Cc1[c]nsn1 + hydrogen atom ([H])     114.0